# Geometry of O=C(CCF)OC(=O)C[C@@H]1CO1, C7H9FO4 (computed, gas phase, Å, at the energy minimum)

21
C7H9FO4
H 0.8218 -0.6859 2.3335
C 1.5560 -2.3415 1.1715
O 0.7197 3.1883 -0.1834
O 1.7647 -0.2312 -0.7167
C -0.5292 1.4685 -1.3026
H 1.7684 -2.9962 2.0139
O -2.4127 0.8387 0.1701
H -1.1056 2.3038 -1.6941
H 2.5576 -0.6628 2.0349
F 0.2802 -2.6446 0.7117
O 0.7968 1.1672 0.7602
H -0.9863 -0.5572 -0.5303
C -2.8611 0.4007 -1.1153
H -3.2467 1.1844 -1.7550
H 2.2531 -2.5335 0.3594
C -1.4401 0.3957 -0.7775
H 0.0953 1.0688 -2.1018
H -3.4108 -0.5308 -1.1127
C 0.3886 2.0510 -0.2580
C 1.4029 0.0110 0.4020
C 1.5875 -0.8945 1.5903

Rotational constants (GHz): 1.196, 0.709, 0.514